Effects of one substituent (computed, gas phase, 298.15 K, ±0.5 kcal/mol)

Bond dissociation enthalpy

substituent: molecule | product | bond dissociation enthalpy (kcal/mol)
- phenyl: C#CC(N)C(=O)OCc1ccccc1 | C#CC(N)C(=O)O[CH]c1ccccc1 + [H] | 86.7
- acetyl: C#CC(N)C(=O)OCC(C)=O | C#CC(N)C(=O)O[CH]C(C)=O + [H] | 90.5
- carboxy: C#CC(N)C(=O)OCC(=O)O | C#CC(N)C(=O)O[CH]C(=O)O + [H] | 93.8
- dimethylamino: C#CC(N)C(=O)OCN(C)C | C#CC(N)C(=O)O[CH]N(C)C + [H] | 96.2
- mercapto: C#CC(N)C(=O)OCS | C#CC(N)C(=O)O[CH]S + [H] | 97.2
- methoxy: C#CC(N)C(=O)OCOC | C#CC(N)C(=O)O[CH]OC + [H] | 98.5
- nitro: C#CC(N)C(=O)OC[N+](=O)[O-] | C#CC(N)C(=O)O[CH][N+](=O)[O-] + [H] | 100.0
- trifluoromethyl: C#CC(N)C(=O)OCC(F)(F)F | C#CC(N)C(=O)O[CH]C(F)(F)F + [H] | 100.4

- methylsulfinyl: CS(=O)c1cccc(CBr)c1 | CS(=O)c1cccc([CH]Br)c1 + [H] | 88.1
- methylperoxy: COOc1cccc(CBr)c1 | COOc1cccc([CH]Br)c1 + [H] | 88.1
- phosphonooxy: O=P(O)(O)Oc1cccc(CBr)c1 | O=P(O)(O)Oc1cccc([CH]Br)c1 + [H] | 88.1
- H: BrCc1ccccc1 | Br[CH]c1ccccc1 + [H] | 88.2
- 4-methylphenyl: Cc1ccc(-c2cccc(CBr)c2)cc1 | Cc1ccc(-c2cccc([CH]Br)c2)cc1 + [H] | 88.2
- hydroperoxy: OOc1cccc(CBr)c1 | OOc1cccc([CH]Br)c1 + [H] | 88.3
- cyano: N#Cc1cccc(CBr)c1 | N#Cc1cccc([CH]Br)c1 + [H] | 88.3

Proton affinity

substituent: molecule | product | proton affinity (kcal/mol)
- nitro: NC(O)(CC(=O)O)[N+](=O)[O-] | [NH3+]C(O)(CC(=O)O)[N+](=O)[O-] | 204.6
- cyanomethyl: N#CCC(N)(O)CC(=O)O | N#CCC([NH3+])(O)CC(=O)O | 211.2
- H: NC(O)CC(=O)O | [NH3+]C(O)CC(=O)O | 217.2
- methyl: CC(N)(O)CC(=O)O | CC([NH3+])(O)CC(=O)O | 220.2
- dimethylphosphino: CP(C)C(N)(O)CC(=O)O | CP(C)C([NH3+])(O)CC(=O)O | 220.9
- 4-chlorophenyl: NC(O)(CC(=O)O)c1ccc(Cl)cc1 | [NH3+]C(O)(CC(=O)O)c1ccc(Cl)cc1 | 221.0
- allyl: C=CCC(N)(O)CC(=O)O | C=CCC([NH3+])(O)CC(=O)O | 222.9